# Computed electron affinities of radicals (isolated molecules, 298.15 K, ±3 kJ/mol)

radical,anion,electron affinity (kJ/mol)
C[CH]C(=O)Nc1cccc(S(C)(=O)=O)c1,C[CH-]C(=O)Nc1cccc(S(C)(=O)=O)c1,199.3
[CH2]S(=O)(=O)c1cccc(NC(=O)CC)c1,[CH2-]S(=O)(=O)c1cccc(NC(=O)CC)c1,238.7
[S]COc1cccc(C2CC2)c1,[S-]COc1cccc(C2CC2)c1,248.1
CN(C[N+](=O)[O-])C(=O)[CH]C(F)(F)F,CN(C[N+](=O)[O-])C(=O)[CH-]C(F)(F)F,297.9
CCC(=O)[N]c1cccc(S(C)(=O)=O)c1,CCC(=O)[N-]c1cccc(S(C)(=O)=O)c1,305.1